Calculated electron affinities of radicals (gas phase, 298.15 K, machine-learned potential, ±1.9 kJ/mol)

radical,anion,electron affinity (kJ/mol)
[O]C(=O)CC(O)CF,O=C([O-])CC(O)CF,390
O=C(O)[CH]C(O)CF,O=C(O)[CH-]C(O)CF,226
N#C[CH]CPO,N#C[CH-]CPO,201
N#CCCP[O],N#CCCP[O-],232
[C]#CCC=CC(=O)OC,[C-]#CCC=CC(=O)OC,308